# Calculated vibrations (gas phase, harmonic)

## C=C(C)[C@@H]1CC[C@H](S(C)(=O)=O)C1, C9H16O2S

Vibrational wavenumbers, cm⁻¹: 27, 42, 65, 133, 162, 194, 200, 203, 233, 269, 311, 319, 350, 407, 496, 504, 521, 540, 542, 641, 685, 732, 780, 819, 875, 914, 918, 931, 947, 966, 976, 982, 1004, 1037, 1049, 1064, 1089, 1104, 1156, 1177, 1224, 1233, 1267, 1296, 1310, 1323, 1331, 1347, 1348, 1355, 1367, 1382, 1422, 1458, 1463, 1464, 1486, 1491, 1499, 1502, 1511, 1699, 3025, 3037, 3058, 3061, 3062, 3063, 3089, 3098, 3113, 3117, 3124, 3130, 3140, 3168, 3175, 3229
Zero-point energy: 151.3 kcal/mol
Entropy at 298.15 K (vibrations below 60 cm^-1 counted as 60): 470.6 J/(mol K)
Rotational constants (GHz): 1.735, 0.472, 0.448

## CC(C)[C@@H](O)C(=O)CCC#N, C8H13NO2

Vibrational wavenumbers, cm⁻¹: 46, 51, 80, 92, 113, 171, 214, 228, 242, 264, 291, 358, 367, 385, 403, 451, 509, 555, 621, 723, 769, 829, 887, 935, 959, 979, 982, 1020, 1042, 1063, 1118, 1134, 1184, 1212, 1219, 1270, 1309, 1322, 1336, 1356, 1377, 1406, 1409, 1426, 1444, 1464, 1480, 1492, 1504, 1511, 1521, 1761, 2300, 2977, 3029, 3035, 3041, 3054, 3084, 3094, 3106, 3115, 3127, 3132, 3132, 3721
Zero-point energy: 127.0 kcal/mol
Entropy at 298.15 K (vibrations below 60 cm^-1 counted as 60): 466.0 J/(mol K)
Rotational constants (GHz): 2.024, 0.522, 0.463

## CN(C)/C=N/Cc1ccccc1, C10H14N2

Vibrational wavenumbers, cm⁻¹: 15, 35, 69, 120, 158, 186, 219, 222, 254, 300, 364, 410, 415, 460, 474, 585, 627, 660, 708, 741, 814, 860, 896, 918, 986, 989, 1003, 1016, 1019, 1049, 1085, 1090, 1107, 1131, 1133, 1171, 1176, 1194, 1223, 1260, 1297, 1315, 1348, 1380, 1399, 1435, 1446, 1473, 1485, 1489, 1490, 1496, 1516, 1532, 1539, 1633, 1654, 1716, 2946, 2996, 3006, 3032, 3042, 3083, 3096, 3130, 3159, 3163, 3179, 3189, 3202, 3208
Zero-point energy: 140.4 kcal/mol
Entropy at 298.15 K (vibrations below 60 cm^-1 counted as 60): 454.4 J/(mol K)
Rotational constants (GHz): 2.524, 0.390, 0.364

## CN(C)/C=N\Cc1ccccc1, C10H14N2

Vibrational wavenumbers, cm⁻¹: 18, 30, 65, 98, 181, 195, 209, 217, 281, 324, 400, 410, 448, 467, 479, 626, 631, 680, 709, 744, 810, 863, 874, 921, 971, 990, 1004, 1006, 1019, 1042, 1050, 1094, 1096, 1111, 1135, 1171, 1172, 1194, 1213, 1260, 1296, 1309, 1347, 1374, 1411, 1450, 1466, 1484, 1487, 1491, 1502, 1515, 1524, 1532, 1542, 1631, 1652, 1709, 3007, 3010, 3018, 3051, 3070, 3080, 3108, 3137, 3162, 3168, 3179, 3190, 3201, 3207
Zero-point energy: 140.8 kcal/mol
Entropy at 298.15 K (vibrations below 60 cm^-1 counted as 60): 451.6 J/(mol K)
Rotational constants (GHz): 1.942, 0.505, 0.495

## OCBr, CH3BrO

Vibrational wavenumbers, cm⁻¹: 294, 404, 606, 923, 1118, 1185, 1313, 1410, 1514, 3099, 3195, 3832
Zero-point energy: 27.0 kcal/mol
Entropy at 298.15 K (vibrations below 60 cm^-1 counted as 60): 280.8 J/(mol K)
Rotational constants (GHz): 37.837, 3.795, 3.557

## C1CC[C@@H]2CCCO[C@H]2OC1, C9H16O2

Vibrational wavenumbers, cm⁻¹: 102, 112, 171, 219, 290, 302, 354, 358, 376, 401, 454, 511, 516, 574, 599, 801, 814, 853, 870, 904, 909, 950, 970, 989, 1016, 1028, 1056, 1082, 1109, 1125, 1143, 1151, 1167, 1186, 1209, 1239, 1248, 1263, 1287, 1308, 1310, 1328, 1349, 1369, 1371, 1382, 1392, 1395, 1402, 1411, 1418, 1426, 1483, 1487, 1491, 1496, 1503, 1511, 1516, 2909, 2974, 3003, 3008, 3009, 3032, 3033, 3038, 3042, 3060, 3072, 3074, 3085, 3093, 3106, 3113
Zero-point energy: 154.0 kcal/mol
Entropy at 298.15 K (vibrations below 60 cm^-1 counted as 60): 396.2 J/(mol K)
Rotational constants (GHz): 2.045, 0.884, 0.671